## Enthalpies of homolysis, calculated (isolated molecules, 298.15 K, ±2 kJ/mol)

### c1cnc2cc(C3CC3)ccc2c1

bond	radicals formed	enthalpy of homolysis (kJ/mol)
C-C	[c]1ccc2cccnc2c1 + [CH]1CC1	473
C-H	[c]1cnc2cc(C3CC3)ccc2c1 + [H] (hydrogen atom)	474
C-H	[c]1ccc2ccc(C3CC3)cc2n1 + [H] (hydrogen atom)	443
C-H	[c]1c(C2CC2)ccc2cccnc12 + [H] (hydrogen atom)	480
C-H	c1cnc2cc([C]3CC3)ccc2c1 + [H] (hydrogen atom)	406
C-H	[CH]1CC1c1ccc2cccnc2c1 + [H] (hydrogen atom)	453
C-H	[c]1cc2cccnc2cc1C1CC1 + [H] (hydrogen atom)	470
C-H	[c]1cc(C2CC2)cc2ncccc12 + [H] (hydrogen atom)	471
C-H	[c]1ccnc2cc(C3CC3)ccc12 + [H] (hydrogen atom)	470

### C=CN(C)CS

bond	radicals formed	enthalpy of homolysis (kJ/mol)
C-N	[CH]=C (vinyl radical) + C[N]CS	407
C-N	C=C[N]CS + [CH3] (methyl radical)	300
C-N	C=C[N]C + [CH2]S	275
C-S	[CH2]N(C)C=C + [SH] (sulfanyl radical)	280
C-H	[CH]=CN(C)CS + [H] (hydrogen atom)	470
C-H	C=[C]N(C)CS + [H] (hydrogen atom)	450
C-H	[CH2]N(C=C)CS + [H] (hydrogen atom)	390
C-H	C=CN(C)[CH]S + [H] (hydrogen atom)	375
S-H	C=CN(C)C[S] + [H] (hydrogen atom)	368

### CC(=O)OC1CCCC(C2CC2)N1

bond	radicals formed	enthalpy of homolysis (kJ/mol)
C-C	[CH3] (methyl radical) + O=[C]OC1CCCC(C2CC2)N1	385
C-O	C[C]=O (acetyl radical) + [O]C1CCCC(C2CC2)N1	419
C-O	CC([O])=O + [CH]1CCCC(C2CC2)N1	368
C-C	CC(=O)OC1CCC[CH]N1 + [CH]1CC1	386
C-H	[CH2]C(=O)OC1CCCC(C2CC2)N1 + [H] (hydrogen atom)	412
C-H	CC(=O)O[C]1CCCC(C2CC2)N1 + [H] (hydrogen atom)	403
C-H	CC(=O)OC1[CH]CCC(C2CC2)N1 + [H] (hydrogen atom)	420
C-H	CC(=O)OC1C[CH]CC(C2CC2)N1 + [H] (hydrogen atom)	416
C-H	CC(=O)OC1CC[CH]C(C2CC2)N1 + [H] (hydrogen atom)	415
C-H	CC(=O)OC1CCC[C](C2CC2)N1 + [H] (hydrogen atom)	379
C-H	CC(=O)OC1CCCC([C]2CC2)N1 + [H] (hydrogen atom)	447
C-H	CC(=O)OC1CCCC(C2[CH]C2)N1 + [H] (hydrogen atom)	456
N-H	CC(=O)OC1CCCC(C2CC2)[N]1 + [H] (hydrogen atom)	408

### C#CCCC(=O)N=C

bond	radicals formed	enthalpy of homolysis (kJ/mol)
C-C	[C]#C + [CH2]CC(=O)N=C	521
C-C	C#C[CH2] + [CH2]C(=O)N=C	307
C-C	C#CC[CH2] + C=N[C]=O	297
C-N	C#CCC[C]=O + C=[N]	309
C-H	[C]#CCCC(=O)N=C + [H] (hydrogen atom)	558
C-H	C#C[CH]CC(=O)N=C + [H] (hydrogen atom)	373
C-H	C#CC[CH]C(=O)N=C + [H] (hydrogen atom)	391
C-H	[CH]=NC(=O)CCC#C + [H] (hydrogen atom)	409